Enthalpies of homolysis of CCc1c[nH]nn1 (computed, isolated molecules, 298.15 K, from a machine-learned potential, ±0.4 kcal/mol)

bond: radicals formed | enthalpy of homolysis (kcal/mol)
C-H: CCc1[c][nH]nn1 + [H] | 121.1
C-C: [CH2]C + [c]1c[nH]nn1 | 110.7
N-H: CCC1=C[N]N=N1 + [H] | 104.8
C-H: [CH2]Cc1c[nH]nn1 + [H] | 102.1
C-H: C[CH]c1c[nH]nn1 + [H] | 89.8
C-C: [CH3] + [CH2]c1c[nH]nn1 | 80.3